# Reaction energies, computed (isolated molecules, 298.15 K, from a machine-learned potential, ±2 kJ/mol)

reaction: type; heat of reaction (kJ/mol)
- CC(C)(C)C1C=CC=C1 + hydrogen bromide, Br ⇌ CC(C)(C)C1C=CCC1Br: addition of hydrogen bromide to the C=C bond; -54.6
- CC(C)(C)C1C=CC=C1 + chlorine, ClCl ⇌ CC(C)(CCl)C1C=CC=C1 + hydrogen chloride, Cl: chlorination of a saturated carbon; -121.3
- CC1C=CC=C1 + ethylene, C=C ⇌ CC1C2C=CC1CC2: Diels-Alder reaction with ethylene; -106.9
- CC1C=CC=C1 + hydrogen chloride, Cl ⇌ CC1C=CCC1Cl: addition of hydrogen chloride to the C=C bond; -49.5
- CCC1C=CC=C1 + water, O ⇌ CCC1C=CC(O)C1: addition of water to the C=C bond; -26.9
- CCC1C=CC=C1 + hydrogen bromide, Br ⇌ CCC1C=CC(Br)C1: addition of hydrogen bromide to the C=C bond; -62.1
- COC(=O)C1C=CC=C1 + water, O ⇌ COC(=O)C1C=CCC1O: addition of water to the C=C bond; -37.8
- COC(=O)C1C=CC=C1 + water, O ⇌ COC(=O)C1C=CC(O)C1: addition of water to the C=C bond; -43.3
- COC1C=CC=C1 + chlorine, ClCl ⇌ COC1(Cl)C=CC=C1 + hydrogen chloride, Cl: chlorination of a saturated carbon; -132.4
- COC1C=CC=C1 + hydrogen, [H][H] ⇌ COC1C=CCC1: hydrogenation of the C=C bond; -121.3
- COCC1C=CC=C1 + water, O ⇌ COCC1C=CC(O)C1: addition of water to the C=C bond; -30.7
- COCC1C=CC=C1 + hydrogen chloride, Cl ⇌ COCC1C=CC(Cl)C1: addition of hydrogen chloride to the C=C bond; -51.2